Calculated positions (Å), relaxed positions (Å), forces (kJ/mol/Å, ±0.9) and work on the way back, half of force times distance (kJ/mol), distorted molecules. Atoms in the order of the SMILES, hydrogens last

## C=CCCC(=O)OCC=O

| atom | x (Å) | y (Å) | z (Å) | x0 (Å) | y0 (Å) | z0 (Å) | Fx (kJ/mol/Å) | Fy (kJ/mol/Å) | Fz (kJ/mol/Å) | work (kJ/mol) |
| --- | --- | --- | --- | --- | --- | --- | --- | --- | --- | --- |
| C1 | -1.805 | 2.086 | 2.430 | -1.830 | 2.052 | 2.457 | -95.2 | 301.6 | 413.0 | 1.6 |
| C2 | -1.755 | 1.456 | 1.331 | -1.533 | 1.416 | 1.325 | 459.7 | -98.9 | -561.2 | 54.7 |
| C3 | -1.575 | -0.088 | 1.152 | -1.571 | -0.073 | 1.166 | -645.1 | 478.8 | 109.5 | 3.1 |
| C4 | -0.322 | -0.578 | 1.144 | -0.193 | -0.669 | 0.898 | -403.0 | -662.1 | -1522.0 | 191.3 |
| C5 | 0.168 | -0.306 | -0.471 | 0.363 | -0.276 | -0.440 | 410.9 | 115.4 | 199.0 | 44.9 |
| O6 | -0.187 | 0.284 | -1.419 | -0.244 | 0.250 | -1.335 | -515.8 | 160.8 | -168.3 | 4.9 |
| O7 | 1.464 | -0.607 | -0.617 | 1.673 | -0.604 | -0.532 | 346.2 | -236.8 | 23.7 | 36.8 |
| C8 | 2.058 | -0.432 | -2.007 | 2.223 | -0.436 | -1.823 | 293.5 | 317.5 | 449.1 | 64.9 |
| C9 | 1.790 | -1.514 | -2.872 | 1.752 | -1.504 | -2.779 | -1408.7 | -491.0 | 2560.5 | 143.4 |
| O10 | 0.944 | -2.476 | -2.477 | 1.004 | -2.394 | -2.474 | 393.2 | 386.3 | -189.2 | 27.4 |
| H11 | -1.974 | 1.445 | 3.323 | -2.135 | 1.509 | 3.342 | -11.8 | 117.3 | -13.2 | 4.6 |
| H12 | -1.745 | 3.258 | 2.433 | -1.784 | 3.129 | 2.526 | -8.0 | -249.0 | 47.9 | 18.4 |
| H13 | -1.168 | 2.082 | 0.479 | -1.238 | 1.985 | 0.451 | -208.9 | -139.9 | 120.5 | 12.4 |
| H14 | -2.095 | -0.469 | 1.972 | -1.977 | -0.524 | 2.072 | -135.0 | -89.5 | 124.7 | 0.7 |
| H15 | -2.164 | -0.195 | 0.260 | -2.229 | -0.337 | 0.338 | 3.6 | -107.2 | -43.6 | 5.8 |
| H16 | -0.293 | -1.726 | 0.757 | -0.235 | -1.760 | 0.899 | -46.9 | 167.4 | 188.4 | 9.2 |
| H17 | 0.343 | -0.474 | 1.700 | 0.522 | -0.382 | 1.669 | 997.6 | 223.7 | 860.4 | 86.2 |
| H18 | 1.818 | 0.693 | -2.197 | 1.972 | 0.541 | -2.240 | 55.5 | -223.3 | -68.3 | 22.7 |
| H19 | 3.396 | -0.527 | -1.863 | 3.304 | -0.508 | -1.715 | -373.9 | 43.5 | -2.2 | 17.4 |
| H20 | 2.039 | -1.508 | -3.611 | 2.158 | -1.413 | -3.802 | 892.1 | -15.1 | -2528.7 | 293.9 |

Sum of the work: 1044.3 kJ/mol. Energy above the relaxed shape: 940.4 kJ/mol

## O=C1C=CC[C@H](O)C1

| atom | x (Å) | y (Å) | z (Å) | x0 (Å) | y0 (Å) | z0 (Å) | Fx (kJ/mol/Å) | Fy (kJ/mol/Å) | Fz (kJ/mol/Å) | work (kJ/mol) |
| --- | --- | --- | --- | --- | --- | --- | --- | --- | --- | --- |
| O1 | 2.208 | 1.588 | 0.618 | 2.230 | 1.662 | 0.686 | 289.6 | 250.6 | 91.8 | 15.6 |
| C2 | 1.386 | 0.836 | 0.265 | 1.400 | 0.872 | 0.285 | -449.6 | -47.7 | 9.2 | -3.9 |
| C3 | 1.712 | -0.564 | 0.033 | 1.749 | -0.521 | -0.053 | -516.1 | -110.7 | -254.8 | -1.0 |
| C4 | 0.782 | -1.475 | -0.554 | 0.815 | -1.409 | -0.419 | 191.5 | 445.8 | 448.8 | 48.2 |
| C5 | -0.630 | -1.247 | -0.367 | -0.648 | -1.089 | -0.484 | -28.9 | 580.0 | -451.7 | 72.5 |
| C6 | -0.942 | 0.173 | 0.403 | -0.991 | 0.110 | 0.377 | -197.4 | -466.4 | 84.9 | 18.4 |
| O7 | -2.295 | 0.367 | 0.100 | -2.342 | 0.442 | 0.104 | -192.5 | 347.1 | 183.9 | 17.9 |
| C8 | -0.166 | 1.351 | 0.145 | -0.047 | 1.262 | 0.072 | 507.6 | -724.6 | -440.3 | 78.5 |
| H9 | 2.709 | -0.616 | 0.043 | 2.797 | -0.782 | 0.003 | 356.3 | -115.9 | -9.5 | 25.5 |
| H10 | 1.069 | -2.415 | -0.655 | 1.116 | -2.414 | -0.683 | 151.6 | -392.8 | -113.6 | 5.0 |
| H11 | -1.330 | -1.998 | -0.177 | -1.239 | -1.951 | -0.173 | -59.3 | -113.3 | 82.5 | -5.2 |
| H12 | -0.891 | -0.915 | -1.515 | -0.936 | -0.868 | -1.516 | -9.8 | -78.0 | 202.1 | -1.7 |
| H13 | -0.878 | -0.293 | 1.393 | -0.879 | -0.173 | 1.430 | 23.4 | 100.9 | 70.0 | 7.3 |
| H14 | -2.561 | 1.255 | 0.632 | -2.596 | 1.175 | 0.669 | 61.2 | -308.4 | -187.5 | 7.8 |
| H15 | -0.290 | 2.198 | 0.532 | -0.261 | 2.140 | 0.681 | -116.8 | 616.3 | 409.4 | 10.9 |
| H16 | -0.265 | 1.531 | -0.898 | -0.170 | 1.540 | -0.979 | -10.9 | 17.1 | -125.5 | 4.6 |

Sum of the work: 300.5 kJ/mol. Energy above the relaxed shape: 312.3 kJ/mol

## CC/C(=N/CNC(C)=O)OC

| atom | x (Å) | y (Å) | z (Å) | x0 (Å) | y0 (Å) | z0 (Å) | Fx (kJ/mol/Å) | Fy (kJ/mol/Å) | Fz (kJ/mol/Å) | work (kJ/mol) |
| --- | --- | --- | --- | --- | --- | --- | --- | --- | --- | --- |
| C1 | -0.349 | -2.510 | 1.807 | -0.349 | -2.510 | 1.807 | 33.3 | -7.2 | 7.7 | 0.0 |
| C2 | 0.515 | -1.336 | 2.236 | 0.515 | -1.336 | 2.236 | 298.3 | -109.1 | 43.6 | 0.0 |
| C3 | 0.549 | -0.234 | 1.218 | 0.549 | -0.234 | 1.218 | 37.0 | -7.6 | 12.4 | 0.0 |
| N4 | -0.108 | -0.307 | 0.138 | -0.108 | -0.307 | 0.138 | -0.7 | -7.2 | -0.1 | 0.0 |
| C5 | -0.001 | 0.811 | -0.772 | -0.001 | 0.811 | -0.772 | -6.8 | 0.2 | 0.9 | 0.0 |
| N6 | -0.846 | 0.501 | -1.906 | -0.846 | 0.501 | -1.906 | 1.3 | 1.4 | 1.5 | 0.0 |
| C7 | -0.942 | 1.337 | -2.962 | -0.942 | 1.337 | -2.962 | 0.4 | 0.0 | -0.5 | 0.0 |
| C8 | -1.840 | 0.879 | -4.086 | -1.840 | 0.879 | -4.086 | 2.2 | 1.3 | -0.7 | 0.0 |
| O9 | -0.331 | 2.394 | -3.007 | -0.331 | 2.394 | -3.007 | -1.7 | -2.5 | 0.3 | 0.0 |
| O10 | 1.301 | 0.869 | 1.472 | 1.301 | 0.869 | 1.472 | -1.2 | -2.4 | 2.1 | 0.0 |
| C11 | 2.062 | 0.945 | 2.672 | 2.062 | 0.945 | 2.672 | 6.3 | 1.2 | -1.8 | 0.0 |
| H12 | 0.022 | -2.941 | 0.882 | 0.022 | -2.941 | 0.882 | -1.7 | -0.5 | -1.1 | 0.0 |
| H13 | -0.343 | -3.276 | 2.580 | -0.343 | -3.276 | 2.580 | -1.2 | 0.3 | -0.7 | 0.0 |
| H14 | -1.373 | -2.191 | 1.634 | -1.373 | -2.191 | 1.634 | -0.2 | 7.3 | 1.7 | 0.0 |
| H15 | 0.152 | -0.926 | 3.182 | 0.152 | -0.926 | 3.182 | 31.3 | -10.1 | 6.0 | 0.0 |
| H16 | 1.843 | -1.769 | 2.483 | 1.537 | -1.669 | 2.427 | -393.0 | 128.8 | -72.9 | 68.6 |
| H17 | -0.328 | 1.744 | -0.308 | -0.328 | 1.744 | -0.308 | 0.8 | 0.0 | -0.4 | 0.0 |
| H18 | 1.026 | 0.963 | -1.106 | 1.026 | 0.963 | -1.106 | 2.3 | 0.1 | 0.5 | 0.0 |
| H19 | -1.345 | -0.368 | -1.873 | -1.345 | -0.368 | -1.873 | 0.3 | 0.1 | -0.3 | 0.0 |
| H20 | -2.387 | -0.030 | -3.851 | -2.387 | -0.030 | -3.851 | -0.9 | -1.1 | 0.5 | 0.0 |
| H21 | -2.541 | 1.676 | -4.317 | -2.541 | 1.676 | -4.317 | -0.6 | 0.6 | 0.0 | 0.0 |
| H22 | -1.227 | 0.708 | -4.969 | -1.227 | 0.708 | -4.969 | -0.1 | 0.5 | -0.2 | 0.0 |
| H23 | 1.426 | 0.886 | 3.553 | 1.426 | 0.886 | 3.553 | 0.0 | -0.8 | 1.1 | 0.0 |
| H24 | 2.548 | 1.913 | 2.645 | 2.548 | 1.913 | 2.645 | -1.4 | 2.8 | -0.4 | 0.0 |
| H25 | 2.820 | 0.163 | 2.711 | 2.820 | 0.163 | 2.711 | -3.9 | 3.9 | 0.6 | 0.0 |

Sum of the work: 68.6 kJ/mol. Energy above the relaxed shape: 93.3 kJ/mol

## CO/N=C/C=C/CC(=O)O

| atom | x (Å) | y (Å) | z (Å) | x0 (Å) | y0 (Å) | z0 (Å) | Fx (kJ/mol/Å) | Fy (kJ/mol/Å) | Fz (kJ/mol/Å) | work (kJ/mol) |
| --- | --- | --- | --- | --- | --- | --- | --- | --- | --- | --- |
| C1 | -4.072 | -1.405 | -1.519 | -4.093 | -1.449 | -1.433 | -165.5 | -473.4 | 443.8 | 31.2 |
| O2 | -2.734 | -1.780 | -1.239 | -2.708 | -1.718 | -1.283 | -50.2 | -97.0 | -172.7 | 0.1 |
| N3 | -2.202 | -0.765 | -0.586 | -2.142 | -0.695 | -0.533 | 513.2 | 24.7 | 195.7 | 21.4 |
| C4 | -0.849 | -0.971 | -0.377 | -0.879 | -0.873 | -0.407 | -333.9 | 165.6 | -127.3 | 15.0 |
| C5 | -0.150 | 0.059 | 0.319 | -0.104 | 0.087 | 0.349 | -10.2 | -3.5 | 67.2 | 0.7 |
| C6 | 1.136 | 0.075 | 0.600 | 1.217 | -0.037 | 0.527 | -78.4 | -873.9 | -546.9 | 65.7 |
| C7 | 1.933 | 0.823 | 1.319 | 2.031 | 0.932 | 1.317 | 437.0 | 839.7 | 245.5 | 66.9 |
| C8 | 3.230 | 1.438 | 0.447 | 3.267 | 1.382 | 0.583 | -210.8 | -163.6 | 490.6 | 34.0 |
| O9 | 3.710 | 0.901 | -0.461 | 3.725 | 0.875 | -0.405 | 97.8 | -88.4 | -341.0 | -7.7 |
| O10 | 3.866 | 2.324 | 1.227 | 3.839 | 2.438 | 1.195 | -8.7 | 106.1 | -40.2 | 6.8 |
| H11 | -4.540 | -2.316 | -2.065 | -4.496 | -2.288 | -1.993 | 63.1 | 194.8 | 81.1 | 7.0 |
| H12 | -4.525 | -1.266 | -0.388 | -4.579 | -1.383 | -0.460 | 33.6 | -58.8 | -270.0 | 12.3 |
| H13 | -4.156 | -0.484 | -1.897 | -4.247 | -0.524 | -1.985 | -13.8 | 300.4 | -215.3 | 4.1 |
| H14 | -0.238 | -1.666 | -0.941 | -0.392 | -1.732 | -0.863 | -44.3 | -59.1 | 14.7 | 5.9 |
| H15 | -0.639 | 0.810 | 0.842 | -0.648 | 0.923 | 0.771 | -172.3 | 130.9 | 41.4 | 6.7 |
| H16 | 1.724 | -0.866 | 0.139 | 1.744 | -0.873 | 0.085 | -114.1 | 175.4 | 69.3 | -3.6 |
| H17 | 1.417 | 1.788 | 1.571 | 1.450 | 1.808 | 1.601 | 25.3 | -58.4 | 28.2 | 0.3 |
| H18 | 2.365 | 0.489 | 2.249 | 2.381 | 0.478 | 2.248 | 22.0 | -54.9 | 7.6 | 0.5 |
| H19 | 4.600 | 2.653 | 0.687 | 4.632 | 2.650 | 0.688 | 10.3 | -6.6 | 28.2 | 0.2 |

Sum of the work: 267.7 kJ/mol. Energy above the relaxed shape: 275.3 kJ/mol

## C[S@](=O)[C@@H]1CC[C@H]([C@H]2CO2)C1=O

| atom | x (Å) | y (Å) | z (Å) | x0 (Å) | y0 (Å) | z0 (Å) | Fx (kJ/mol/Å) | Fy (kJ/mol/Å) | Fz (kJ/mol/Å) | work (kJ/mol) |
| --- | --- | --- | --- | --- | --- | --- | --- | --- | --- | --- |
| C1 | 1.544 | 0.775 | 2.645 | 1.476 | 0.786 | 2.647 | -152.5 | -111.8 | -191.7 | 4.4 |
| S2 | -0.239 | 0.264 | 2.108 | -0.179 | 0.249 | 2.221 | 281.6 | -306.1 | 275.1 | 26.3 |
| O3 | -0.017 | -1.204 | 1.698 | -0.067 | -1.158 | 1.759 | -69.8 | 202.7 | 13.1 | 6.8 |
| C4 | -0.417 | 1.277 | 0.758 | -0.429 | 1.293 | 0.742 | 113.6 | 329.0 | -197.3 | 3.5 |
| C5 | -1.710 | 0.903 | 0.061 | -1.805 | 0.994 | 0.142 | -410.4 | 248.4 | 152.9 | 37.0 |
| C6 | -1.372 | -0.309 | -0.852 | -1.557 | -0.155 | -0.847 | -507.6 | 445.1 | 61.7 | 81.4 |
| C7 | -0.193 | 0.190 | -1.397 | -0.192 | 0.164 | -1.456 | 581.0 | -580.4 | 553.7 | -8.5 |
| C8 | 0.642 | -0.934 | -1.946 | 0.622 | -0.997 | -1.968 | 152.5 | -165.8 | 116.2 | 2.4 |
| C9 | 0.654 | -2.211 | -1.193 | 0.657 | -2.288 | -1.288 | 1116.0 | 9.5 | -1177.1 | 57.2 |
| O10 | -0.027 | -2.083 | -2.396 | -0.111 | -2.103 | -2.489 | -198.1 | 23.7 | -135.9 | 14.4 |
| C11 | 0.619 | 1.012 | -0.383 | 0.552 | 0.926 | -0.370 | 369.3 | -147.3 | -25.9 | -6.2 |
| O12 | 1.895 | 1.153 | -0.480 | 1.723 | 1.215 | -0.386 | -512.0 | 19.9 | 84.4 | 48.6 |
| H13 | 1.729 | 0.198 | 3.515 | 1.758 | 0.197 | 3.516 | 21.3 | -50.2 | 58.3 | 0.4 |
| H14 | 1.526 | 1.797 | 2.828 | 1.456 | 1.845 | 2.900 | 0.2 | 181.3 | 56.0 | 6.4 |
| H15 | 2.215 | 0.581 | 1.794 | 2.148 | 0.599 | 1.814 | -36.8 | -23.4 | 42.3 | 1.4 |
| H16 | -0.291 | 2.370 | 1.113 | -0.281 | 2.319 | 1.080 | -44.0 | -162.5 | -30.3 | 4.4 |
| H17 | -2.202 | 1.835 | -0.480 | -2.158 | 1.881 | -0.386 | 153.2 | -165.5 | 40.8 | 1.5 |
| H18 | -2.648 | 0.770 | 0.819 | -2.546 | 0.743 | 0.900 | 233.6 | -33.6 | -126.8 | 7.2 |
| H19 | -1.462 | -1.062 | -0.175 | -1.515 | -1.097 | -0.306 | 51.6 | -274.9 | 84.4 | -2.1 |
| H20 | -2.199 | -0.164 | -1.531 | -2.335 | -0.230 | -1.601 | -20.9 | -128.9 | -49.3 | 7.4 |
| H21 | -0.199 | 0.698 | -2.142 | -0.323 | 0.880 | -2.277 | -161.5 | 661.1 | -855.9 | 127.9 |
| H22 | 1.531 | -0.780 | -2.537 | 1.488 | -0.717 | -2.557 | 4.6 | 69.6 | 11.0 | 2.0 |
| H23 | 0.165 | -2.389 | -0.493 | 0.085 | -2.432 | -0.383 | -720.1 | -252.4 | 1090.2 | 94.2 |
| H24 | 1.636 | -2.962 | -1.459 | 1.531 | -2.912 | -1.407 | -244.8 | 212.4 | 150.1 | 22.1 |

Sum of the work: 540.1 kJ/mol. Energy above the relaxed shape: 511.2 kJ/mol